Conformers, calculated (gas phase, atoms numbered as in the SMILES, hydrogens last, ±0.1 kcal/mol)

CC(=O)Nc1ccc2c(F)c[nH]c2c1:

conformer	shape	energy above the lowest (kcal/mol)
1	C1-C2-N4-C5 -177°; C2-N4-C5-C6 178°	0.00
2	C1-C2-N4-C5 -178°; C2-N4-C5-C6 -2°	2.12
3	C1-C2-N4-C5 2°; C2-N4-C5-C6 128°	3.24
4	C1-C2-N4-C5 0°; C2-N4-C5-C6 1°	5.38

C/C(=C\Oc1ccccc1)C(=O)O:

conformer	shape	energy above the lowest (kcal/mol)
1	C2-C3-O4-C5 -162°; C3-O4-C5-C6 -148°; C1-C2-C11-O12 1°; C2-C11-O13-H23 -180°	0.00
2	C2-C3-O4-C5 -163°; C3-O4-C5-C6 36°; C1-C2-C11-O12 0°; C2-C11-O13-H23 180°	0.00
3	C2-C3-O4-C5 -163°; C3-O4-C5-C6 -149°; C1-C2-C11-O12 179°; C2-C11-O13-H23 180°	0.38

N[C@H](NC(=O)c1cnc2nc[nH]c2n1)c1ncns1:

conformer	shape	energy above the lowest (kcal/mol)
1	H20-N1-C2-N3 52°; N1-C2-N3-C4 69°; C2-N3-C4-O5 -7°; N3-C4-C6-C7 177°; N1-C2-C15-N16 152°	0.00
2	H20-N1-C2-N3 -67°; N1-C2-N3-C4 -62°; C2-N3-C4-O5 12°; N3-C4-C6-C7 -174°; N1-C2-C15-N16 163°; hydrogen bond N1-H···O5 2.24 Å	2.14
3	H20-N1-C2-N3 125°; N1-C2-N3-C4 162°; C2-N3-C4-O5 6°; N3-C4-C6-C7 -178°; N1-C2-C15-N16 -1°; hydrogen bond N1-H···N16 2.17 Å	2.39
4	H20-N1-C2-N3 -55°; N1-C2-N3-C4 72°; C2-N3-C4-O5 -2°; N3-C4-C6-C7 -180°; N1-C2-C15-N16 -164°	3.66
5	H20-N1-C2-N3 -52°; N1-C2-N3-C4 140°; C2-N3-C4-O5 -5°; N3-C4-C6-C7 176°; N1-C2-C15-N16 51°	3.78